Computed dissociation curves (isolated molecules, molecules kept rigid in the shapes that they have in contact, zero with the same shapes far apart, ±0.4 kJ/mol)

CC (ethane) and CC#N (acetonitrile), C···C:

distance (Å),interaction energy (kJ/mol)
3.09,-2
3.29,-6
3.49,-7
3.69,-6
3.89,-5
4.19,-4
4.49,-3
4.99,-2
5.49,-1
6.49,0
7.49,0
9.49,0

OCCC(=S)Br and c1ccoc1 (furan), Br···C:

distance (Å),interaction energy (kJ/mol)
3.79,-14
3.99,-19
4.19,-21
4.39,-20
4.59,-18
4.89,-15
5.19,-11
5.69,-8
6.19,-5
7.19,-2
8.19,-1
10.19,0

CC(C)=O (acetone) and C=CC=O (acrolein), C···O:

distance (Å),interaction energy (kJ/mol)
2.68,-14
2.88,-22
3.08,-23
3.28,-22
3.48,-20
3.78,-16
4.08,-13
4.58,-9
5.08,-6
6.08,-3
7.08,-2
9.08,-1

NC/C(F)=N/O and N#Cc1ccccc1 (benzonitrile), H···N:

distance (Å),interaction energy (kJ/mol)
1.70,-13
1.90,-28
2.10,-32
2.30,-30
2.50,-26
2.80,-20
3.10,-15
3.60,-9
4.10,-6
5.10,-2
6.10,-1
8.10,-1

OCN1CC1 and Clc1ccccc1 (chlorobenzene), H···Cl:

distance (Å),interaction energy (kJ/mol)
2.08,-8
2.28,-18
2.48,-20
2.68,-19
2.88,-16
3.18,-12
3.48,-9
3.98,-5
4.48,-3
5.48,-1
6.48,-1
8.48,0

CN(C)CCO and c1cc[nH]c1 (pyrrole), N···H:

distance (Å),interaction energy (kJ/mol)
1.52,-15
1.72,-36
1.92,-40
2.12,-38
2.32,-32
2.62,-24
2.92,-16
3.42,-8
3.92,-4
4.92,-1
5.92,0
7.92,0